Conformers (calculated, isolated molecules, atoms numbered as in the SMILES, hydrogens last, machine-learned potential, ±0.1 kcal/mol):

**C=CC(C=C)N/C=C/Br**

conformer: shape, relative energy (kcal/mol)
1: C1-C2-C3-C4 -112°; C2-C3-C4-C5 -116°; C2-C3-N6-C7 81°; C3-N6-C7-C8 -18°, 0.00
2: C1-C2-C3-C4 -118°; C2-C3-C4-C5 15°; C2-C3-N6-C7 71°; C3-N6-C7-C8 5°, 0.40
3: C1-C2-C3-C4 -113°; C2-C3-C4-C5 9°; C2-C3-N6-C7 -66°; C3-N6-C7-C8 -12°, 0.54
4: C1-C2-C3-C4 -112°; C2-C3-C4-C5 -134°; C2-C3-N6-C7 -68°; C3-N6-C7-C8 -13°, 0.77
5: C1-C2-C3-C4 -107°; C2-C3-C4-C5 -114°; C2-C3-N6-C7 176°; C3-N6-C7-C8 -143°, 1.05

**C=CC(C=C)N/C=C\Br**

1: C1-C2-C3-C4 11°; C2-C3-C4-C5 -119°; C2-C3-N6-C7 -162°; C3-N6-C7-C8 -153°, 0.00
2: C1-C2-C3-C4 119°; C2-C3-C4-C5 -119°; C2-C3-N6-C7 178°; C3-N6-C7-C8 -152°, 0.34
3: C1-C2-C3-C4 -9°; C2-C3-C4-C5 125°; C2-C3-N6-C7 -57°; C3-N6-C7-C8 -154°, 0.49
4: C1-C2-C3-C4 -118°; C2-C3-C4-C5 -131°; C2-C3-N6-C7 -68°; C3-N6-C7-C8 151°, 0.70
5: C1-C2-C3-C4 -118°; C2-C3-C4-C5 -110°; C2-C3-N6-C7 73°; C3-N6-C7-C8 -153°, 0.87